# Bonds broken and formed, calculated (gas phase, 298.15 K, bond dissociation enthalpies in kJ/mol, ±2 kJ/mol)

2-carboxyfuran, O=C(O)c1ccco1 + hydrogen fluoride, F -> O=C(O)c1ccc(F)o1 + hydrogen, [H][H]; broken C-H in 2-carboxyfuran, O=C(O)c1ccco1 501.6, F-H in hydrogen fluoride, F 570.3; formed C-F in O=C(O)c1ccc(F)o1 546.9, H-H in hydrogen, [H][H] 435.4; ΔH 1071.9 - 982.3 = 89.6 kJ/mol

C=CCOC(=O)C(O)C(F)(F)F + ammonia, N -> NCOC(=O)C(O)C(F)(F)F + ethylene, C=C; broken C-C in C=CCOC(=O)C(O)C(F)(F)F 421.4, N-H in ammonia, N 448.6; formed C-N in NCOC(=O)C(O)C(F)(F)F 386.4, C-H in ethylene, C=C 462.1; ΔH 870.0 - 848.5 = 21.5 kJ/mol

NC(=O)c1cncs1 + hydrogen fluoride, F -> NF + O=Cc1cncs1; broken N-C in NC(=O)c1cncs1 408.1, F-H in hydrogen fluoride, F 570.3; formed N-F in NF 291.8, C-H in O=Cc1cncs1 378.2; ΔH 978.4 - 670.0 = 308.4 kJ/mol

N#Cc1coc(C=O)n1 + hydrogen fluoride, F -> O=Cc1nc(F)co1 + hydrogen cyanide, C#N; broken C-C in N#Cc1coc(C=O)n1 568.4, F-H in hydrogen fluoride, F 570.3; formed C-F in O=Cc1nc(F)co1 539.9, C-H in hydrogen cyanide, C#N 528.3; ΔH 1138.7 - 1068.2 = 70.5 kJ/mol